Calculated bond dissociation enthalpy by substituent (isolated molecules, 298.15 K, ±0.5 kcal/mol):

| substituent | molecule | product | bond dissociation enthalpy (kcal/mol) |
| --- | --- | --- | --- |
| formyl | CCCCCC=O | [CH2]CCC + [CH2]C=O | 82.6 |
| mercapto | CCCCCS | [CH2]CCC + [CH2]S | 83.1 |
| cyano | CCCCCC#N | [CH2]CCC + [CH2]C#N | 83.5 |
| acetyl | CCCCCC(C)=O | [CH2]CCC + [CH2]C(C)=O | 83.9 |
| carbamoyl | CCCCCC(N)=O | [CH2]CCC + [CH2]C(N)=O | 86.2 |

| substituent | molecule | product | bond dissociation enthalpy (kcal/mol) |
| --- | --- | --- | --- |
| acetamido | CC(=O)NCC(=N)c1ccc([N+](=O)[O-])cc1 | CC(=O)N[CH]C(=N)c1ccc([N+](=O)[O-])cc1 + [H] | 78.7 |
| 2-furyl | N=C(Cc1ccco1)c1ccc([N+](=O)[O-])cc1 | N=C([CH]c1ccco1)c1ccc([N+](=O)[O-])cc1 + [H] | 80.5 |
| isopropenyl | C=C(C)CC(=N)c1ccc([N+](=O)[O-])cc1 | C=C(C)[CH]C(=N)c1ccc([N+](=O)[O-])cc1 + [H] | 85.0 |
| 4-pyridyl | N=C(Cc1ccncc1)c1ccc([N+](=O)[O-])cc1 | N=C([CH]c1ccncc1)c1ccc([N+](=O)[O-])cc1 + [H] | 86.5 |
| H | CC(=N)c1ccc([N+](=O)[O-])cc1 | [CH2]C(=N)c1ccc([N+](=O)[O-])cc1 + [H] | 93.4 |

| substituent | molecule | product | bond dissociation enthalpy (kcal/mol) |
| --- | --- | --- | --- |
| carbamoyl | NC(=O)c1cncc([N+](=O)[O-])c1 | NC(=O)c1[c]ncc([N+](=O)[O-])c1 + [H] | 105.8 |
| amino | Nc1cncc([N+](=O)[O-])c1 | Nc1[c]ncc([N+](=O)[O-])c1 + [H] | 107.2 |
| methyl | Cc1cncc([N+](=O)[O-])c1 | Cc1[c]ncc([N+](=O)[O-])c1 + [H] | 107.9 |
| mercapto | O=[N+]([O-])c1cncc(S)c1 | O=[N+]([O-])c1cn[c]c(S)c1 + [H] | 107.9 |
| methoxycarbonyl | COC(=O)c1cncc([N+](=O)[O-])c1 | COC(=O)c1[c]ncc([N+](=O)[O-])c1 + [H] | 109.3 |